Calculated bonds broken and formed (gas phase, 298.15 K, bond dissociation enthalpies in kJ/mol, from a machine-learned potential, ±2 kJ/mol)

NC=CC=CC1CC1 + Br → NC=CBr + C=CC1CC1
Broken: C-C in NC=CC=CC1CC1 490, Br-H in Br 365
Formed: C-Br in NC=CBr 352, C-H in C=CC1CC1 461
ΔH = 855 - 813 = 42 kJ/mol

C#Cc1cncc(N)c1 + S → NS + C#Cc1cccnc1
Broken: N-C in C#Cc1cncc(N)c1 437, S-H in S 380
Formed: N-S in NS 279, C-H in C#Cc1cccnc1 474
ΔH = 817 - 753 = 64 kJ/mol

NCC(CC=O)CCO + O → NO + CC(CC=O)CCO
Broken: N-C in NCC(CC=O)CCO 361, O-H in O 496
Formed: N-O in NO 266, C-H in CC(CC=O)CCO 426
ΔH = 857 - 692 = 165 kJ/mol

O=[N+]([O-])C1CCN(O)C1 + ClCl → O=[N+]([O-])C1CC(Cl)N(O)C1 + Cl
Broken: C-H in O=[N+]([O-])C1CCN(O)C1 401, Cl-Cl in ClCl 242
Formed: C-Cl in O=[N+]([O-])C1CC(Cl)N(O)C1 339, H-Cl in Cl 431
ΔH = 643 - 770 = -127 kJ/mol